Enthalpies of isomers of C11H15F3O (computed, gas phase, 298.15 K, machine-learned potential, ±0.2 kcal/mol)

isomer: enthalpy above the lowest of these (kcal/mol)
CC(C)(C)/C=C/C=C/C=C\OC(F)(F)F: 0.0
CC(C)(C)/C=C/C=C\C=C\OC(F)(F)F: 1.6
CC(C)(C)/C=C/C=C/C=C/OC(F)(F)F: 0.5
CC(C)(C)/C=C/C=C\C=C/OC(F)(F)F: 1.3